Isomers, calculated (gas phase, 298.15 K):

**C8H7F3 (±0.9 kJ/mol)**

isomer	enthalpy above the lowest of these (kJ/mol)
C=C(C#CC)/C=C\C(F)(F)F	26.6
C=C(C#CC)/C=C/C(F)(F)F	0.0

**C15H14N2O3S (±4 kJ/mol)**

isomer	enthalpy above the lowest of these (kJ/mol)
C#CN(c1ccccc1)S(=O)(=O)c1cncc(CCO)c1	310.4
COCC(=O)C1(C(=O)c2ccc3ccncc3n2)CSC1	169.6
COC(=O)c1ccnnc1CC(=O)c1cccc(SC)c1	127.4
O=C(COc1cccnn1)Oc1cccc2c1CCCS2	127.2
CSc1cc(C(=O)Nc2ccoc2)c(C#N)cc1CCO	99.1
NC(=O)c1ccc(/C=C/c2ccccc2)c(S(N)(=O)=O)c1	14.1
Cc1ccc(C(=O)N[C@H]2COc3ccsc32)cc1C(N)=O	0.0

**CH3N5O2S (±1.7 kJ/mol)**

isomer	enthalpy above the lowest of these (kJ/mol)
NS(=O)(=O)c1nn[nH]n1	0.1
NS(=O)(=O)c1nnn[nH]1	0.0

**C12H12ClNO2 (±1.1 kJ/mol)**

isomer	enthalpy above the lowest of these (kJ/mol)
C=C[C@H](N/C=C/C(=O)O)c1ccc(Cl)cc1	12.3
C=C[C@H](N/C=C\C(=O)O)c1ccc(Cl)cc1	0.0